Conformers, computed (isolated molecules, atoms numbered as in the SMILES, hydrogens last, from a machine-learned potential, ±0.004 eV)

**CN(C)COC(=N)Cc1ccco1**

conformer: shape, relative energy (eV)
1: C1-N2-C4-O5 65°; N2-C4-O5-C6 179°; C4-O5-C6-N7 0°; O5-C6-C8-C9 -171°; C6-C8-C9-C10 -100°, 0.000
2: C1-N2-C4-O5 63°; N2-C4-O5-C6 177°; C4-O5-C6-N7 -2°; O5-C6-C8-C9 -87°; C6-C8-C9-C10 -12°, 0.070
3: C1-N2-C4-O5 68°; N2-C4-O5-C6 -104°; C4-O5-C6-N7 3°; O5-C6-C8-C9 72°; C6-C8-C9-C10 -108°, 0.082

**CCC[C@H](CCOC(C)=O)C(C)(C)C**

1: C1-C2-C3-C4 178°; C2-C3-C4-C5 -100°; C3-C4-C5-C6 57°; C4-C5-C6-O7 174°; C5-C6-O7-C8 83°, 0.000
2: C1-C2-C3-C4 178°; C2-C3-C4-C5 -101°; C3-C4-C5-C6 59°; C4-C5-C6-O7 177°; C5-C6-O7-C8 180°, 0.001
3: C1-C2-C3-C4 -71°; C2-C3-C4-C5 -100°; C3-C4-C5-C6 58°; C4-C5-C6-O7 57°; C5-C6-O7-C8 80°, 0.006
4: C1-C2-C3-C4 -57°; C2-C3-C4-C5 -56°; C3-C4-C5-C6 -63°; C4-C5-C6-O7 171°; C5-C6-O7-C8 83°, 0.032
5: C1-C2-C3-C4 176°; C2-C3-C4-C5 -98°; C3-C4-C5-C6 60°; C4-C5-C6-O7 -74°; C5-C6-O7-C8 -81°, 0.037

**N#Cc1nnnn1/C=N/O**

1: N6-N7-C8-N9 178°; C8-N9-O10-H12 180°, 0.000
2: N6-N7-C8-N9 0°; C8-N9-O10-H12 180°, 0.094

**N#Cc1nnnn1/C=N\O**

1: N6-N7-C8-N9 137°; C8-N9-O10-H12 179°, 0.000
2: N6-N7-C8-N9 0°; C8-N9-O10-H12 -180°, 0.092
3: N6-N7-C8-N9 -1°; C8-N9-O10-H12 0°; hydrogen bond O10-H···N6 1.85 Å, 0.093

**CC(=O)N1CCO[C@H](C(F)(F)F)C1**

1: C1-C2-N4-C5 176°; O7-C8-C9-F10 179°, 0.000
2: C1-C2-N4-C5 -7°; O7-C8-C9-F10 59°, 0.010
3: C1-C2-N4-C5 176°; O7-C8-C9-F10 -71°, 0.053
4: C1-C2-N4-C5 -1°; O7-C8-C9-F10 167°, 0.078
5: C1-C2-N4-C5 -5°; O7-C8-C9-F10 -64°, 0.169

**CC(=O)NC/C=C/c1ccc(N)cc1**

1: C1-C2-N4-C5 175°; C2-N4-C5-C6 -92°; N4-C5-C6-C7 -119°; C6-C7-C8-C9 2°; C10-C11-N12-H25 157°, 0.000
2: C1-C2-N4-C5 -178°; C2-N4-C5-C6 -135°; N4-C5-C6-C7 -118°; C6-C7-C8-C9 2°; C10-C11-N12-H25 26°, 0.002
3: C1-C2-N4-C5 173°; C2-N4-C5-C6 -88°; N4-C5-C6-C7 -118°; C6-C7-C8-C9 5°; C10-C11-N12-H25 -27°, 0.002
4: C1-C2-N4-C5 179°; C2-N4-C5-C6 131°; N4-C5-C6-C7 119°; C6-C7-C8-C9 -4°; C10-C11-N12-H25 157°, 0.003
5: C1-C2-N4-C5 174°; C2-N4-C5-C6 -83°; N4-C5-C6-C7 104°; C6-C7-C8-C9 -11°; C10-C11-N12-H25 -157°, 0.038